# Computed enthalpies of isomers (gas phase, 298.15 K)

## C12H11NO3 (±0.3 kcal/mol)

isomer: ΔH relative to the lowest isomer listed (kcal/mol)
C#CC/C=N\OC(=O)COc1ccccc1: 0.0
C#CC/C=N/OC(=O)COc1ccccc1: 1.3

## C10H9ClF3NO (±0.7 kcal/mol)

NC(=O)C[C@@H](Cl)c1ccc(C(F)(F)F)cc1: 0.0
O=CN(CCl)Cc1ccc(C(F)(F)F)cc1: 14.1
O=CN(Cc1ccc(Cl)cc1)CC(F)(F)F: 14.6
N=C(Cc1ccc(Cl)cc1)OCC(F)(F)F: 21.9
O=N[C@@H](CCl)Cc1ccc(C(F)(F)F)cc1: 66.8